## Reaction enthalpies from bond strengths, computed (gas phase, 298.15 K, bond dissociation enthalpies in kJ/mol, from a machine-learned potential, ±2 kJ/mol)

CC(=O)c1nc(Br)co1 + hydrogen, [H][H] -> O=Cc1nc(Br)co1 + methane, C
Broken: C-C in CC(=O)c1nc(Br)co1 376, H-H in hydrogen, [H][H] 435
Formed: C-H in O=Cc1nc(Br)co1 391, C-H in methane, C 438
ΔH = 811 - 829 = -18 kJ/mol